Proton affinities (calculated, isolated molecules, 298.15 K, machine-learned potential, ±2 kJ/mol)

CC(=O)NBCC(F)F:

| ion formed | atom | proton affinity (kJ/mol) |
| --- | --- | --- |
| CC(=[OH+])NBCC(F)F | O | 850.3 |

CC(=O)OCN(C=O)CC1CCC1:

| ion formed | atom | proton affinity (kJ/mol) |
| --- | --- | --- |
| CC(=O)OCN(C=[OH+])CC1CCC1 | O | 910.9 |

CC(C)(C)N(C(=O)O)c1ccccc1:

| ion formed | atom | proton affinity (kJ/mol) |
| --- | --- | --- |
| CC(C)(C)N(C(O)=[OH+])c1ccccc1 | O | 901.8 |

CCNC(=O)c1cccc(N(C)C)c1:

| ion formed | atom | proton affinity (kJ/mol) |
| --- | --- | --- |
| CCNC(=O)c1cccc([NH+](C)C)c1 | N | 942.8 |
| CCNC(=[OH+])c1cccc(N(C)C)c1 | O | 939.6 |

NN1CCC(Cc2ccccc2)CC1:

| ion formed | atom | proton affinity (kJ/mol) |
| --- | --- | --- |
| N[NH+]1CCC(Cc2ccccc2)CC1 | N | 954.4 |
| [NH3+]N1CCC(Cc2ccccc2)CC1 | N | 913.1 |